# Calculated conformers of Oc1cc(/N=C\Nc2ncns2)ccn1 (gas phase, atoms numbered as in the SMILES, hydrogens last, ±0.004 eV)

conformer: shape, energy above the lowest (eV)
1: H16-O1-C2-C3 180°; C3-C4-N5-C6 -82°; N5-C6-N7-C8 -179°; C6-N7-C8-N9 0°, 0.000
2: H16-O1-C2-C3 180°; C3-C4-N5-C6 -85°; N5-C6-N7-C8 -180°; C6-N7-C8-N9 -180°, 0.011
3: H16-O1-C2-C3 -1°; C3-C4-N5-C6 -96°; N5-C6-N7-C8 179°; C6-N7-C8-N9 0°, 0.217
4: H16-O1-C2-C3 0°; C3-C4-N5-C6 -97°; N5-C6-N7-C8 179°; C6-N7-C8-N9 -179°, 0.229
5: H16-O1-C2-C3 180°; C3-C4-N5-C6 130°; N5-C6-N7-C8 -29°; C6-N7-C8-N9 -177°, 0.245